Computed bond strengths (isolated molecules, 298.15 K, from a machine-learned potential, ±0.5 kcal/mol)

O=NOCCCCO

| bond | radicals formed | bond dissociation enthalpy (kcal/mol) |
| --- | --- | --- |
| N-O | [N]=O + [O]CCCCO | 41.0 |
| C-O | [O]N=O + [CH2]CCCO | 60.9 |
| C-C | [CH2]ON=O + [CH2]CCO | 88.4 |
| C-C | [CH2]CON=O + [CH2]CO | 90.8 |
| C-C | [CH2]CCON=O + [CH2]O | 87.0 |
| C-O | [CH2]CCCON=O + [OH] | 94.6 |
| C-H | O=NO[CH]CCCO + [H] | 96.3 |
| C-H | O=NOC[CH]CCO + [H] | 99.9 |
| C-H | O=NOCC[CH]CO + [H] | 100.0 |
| C-H | O=NOCCC[CH]O + [H] | 94.7 |
| O-H | [O]CCCCON=O + [H] | 105.0 |

O=P(O)(O)OCCCF

| bond | radicals formed | bond dissociation enthalpy (kcal/mol) |
| --- | --- | --- |
| O-P | O=[P](O)OCCCF + [OH] | 124.7 |
| O-P | O=[P](O)O + [O]CCCF | 114.0 |
| C-O | [O]P(=O)(O)O + [CH2]CCF | 95.0 |
| C-C | [CH2]OP(=O)(O)O + [CH2]CF | 92.9 |
| C-C | [CH2]COP(=O)(O)O + [CH2]F | 94.4 |
| C-F | [CH2]CCOP(=O)(O)O + [F] | 114.5 |
| O-H | [O]P(=O)(O)OCCCF + [H] | 116.3 |
| C-H | O=P(O)(O)O[CH]CCF + [H] | 99.4 |
| C-H | O=P(O)(O)OC[CH]CF + [H] | 100.6 |
| C-H | O=P(O)(O)OCC[CH]F + [H] | 101.0 |

O=S(=O)(O)OCCCCO

| bond | radicals formed | bond dissociation enthalpy (kcal/mol) |
| --- | --- | --- |
| O-S | O=[S](=O)OCCCCO + [OH] | 97.4 |
| O-S | O=[S](=O)O + [O]CCCCO | 88.7 |
| C-O | [O]S(=O)(=O)O + [CH2]CCCO | 96.0 |
| C-C | [CH2]OS(=O)(=O)O + [CH2]CCO | 97.1 |
| C-C | [CH2]COS(=O)(=O)O + [CH2]CO | 95.4 |
| C-C | [CH2]CCOS(=O)(=O)O + [CH2]O | 91.3 |
| C-O | [CH2]CCCOS(=O)(=O)O + [OH] | 99.0 |
| O-H | [O]S(=O)(=O)OCCCCO + [H] | 112.6 |
| C-H | O=S(=O)(O)O[CH]CCCO + [H] | 99.1 |
| C-H | O=S(=O)(O)OC[CH]CCO + [H] | 98.0 |
| C-H | O=S(=O)(O)OCC[CH]CO + [H] | 97.3 |
| C-H | O=S(=O)(O)OCCC[CH]O + [H] | 97.9 |
| O-H | [O]CCCCOS(=O)(=O)O + [H] | 107.2 |

O=S(=O)(O)OCCCS

| bond | radicals formed | bond dissociation enthalpy (kcal/mol) |
| --- | --- | --- |
| O-S | O=[S](=O)OCCCS + [OH] | 93.4 |
| O-S | O=[S](=O)O + [O]CCCS | 85.1 |
| C-O | [O]S(=O)(=O)O + [CH2]CCS | 91.5 |
| C-C | [CH2]OS(=O)(=O)O + [CH2]CS | 92.0 |
| C-C | [CH2]COS(=O)(=O)O + [CH2]S | 85.1 |
| C-S | [CH2]CCOS(=O)(=O)O + [SH] | 75.4 |
| O-H | [O]S(=O)(=O)OCCCS + [H] | 109.1 |
| C-H | O=S(=O)(O)O[CH]CCS + [H] | 98.6 |
| C-H | O=S(=O)(O)OC[CH]CS + [H] | 98.1 |
| C-H | O=S(=O)(O)OCC[CH]S + [H] | 94.5 |
| S-H | O=S(=O)(O)OCCC[S] + [H] | 87.1 |

O=[N+]([O-])CCCC1CC1

| bond | radicals formed | bond dissociation enthalpy (kcal/mol) |
| --- | --- | --- |
| C-C | [CH2][N+](=O)[O-] + [CH2]CC1CC1 | 91.4 |
| C-C | [CH2]C[N+](=O)[O-] + [CH2]C1CC1 | 88.6 |
| C-C | [CH2]CC[N+](=O)[O-] + [CH]1CC1 | 99.3 |
| C-H | O=[N+]([O-])[CH]CCC1CC1 + [H] | 96.4 |
| C-H | O=[N+]([O-])C[CH]CC1CC1 + [H] | 99.5 |
| C-H | O=[N+]([O-])CC[CH]C1CC1 + [H] | 97.2 |
| C-H | O=[N+]([O-])CCC[C]1CC1 + [H] | 106.1 |
| C-H | O=[N+]([O-])CCCC1[CH]C1 + [H] | 108.8 |
| C-N | O=[N+][O-] + [CH2]CCC1CC1 | 62.8 |

O=[N+]([O-])CCCCF

| bond | radicals formed | bond dissociation enthalpy (kcal/mol) |
| --- | --- | --- |
| C-C | [CH2][N+](=O)[O-] + [CH2]CCF | 91.0 |
| C-C | [CH2]C[N+](=O)[O-] + [CH2]CF | 91.9 |
| C-C | [CH2]CC[N+](=O)[O-] + [CH2]F | 92.4 |
| C-F | [CH2]CCC[N+](=O)[O-] + [F] | 113.2 |
| C-H | O=[N+]([O-])[CH]CCCF + [H] | 97.3 |
| C-H | O=[N+]([O-])C[CH]CCF + [H] | 99.8 |
| C-H | O=[N+]([O-])CC[CH]CF + [H] | 100.2 |
| C-H | O=[N+]([O-])CCC[CH]F + [H] | 99.5 |
| C-N | O=[N+][O-] + [CH2]CCCF | 62.3 |